Electron affinities of radicals (computed, gas phase, 298.15 K, from a machine-learned potential, ±0.02 eV):

| radical | anion | electron affinity (eV) |
| --- | --- | --- |
| O=C([CH]CO)CC1CCC1 | O=C([CH-]CO)CC1CCC1 | 2.211 |
| O=C([CH]C1CCC1)CCO | O=C([CH-]C1CCC1)CCO | 2.225 |
| [O]CCC(=O)CC1CCC1 | O=C(CC[O-])CC1CCC1 | 2.397 |
| C=Cc1ccc2nc([S])[nH]c2c1 | C=Cc1ccc2nc([S-])[nH]c2c1 | 2.915 |
| C=Cc1ccc2c(c1)[N]C(S)=N2 | C=Cc1ccc2nc(S)[n-]c2c1 | 3.170 |